# Calculated conformers (gas phase, atoms numbered as in the SMILES, hydrogens last, ±0.004 eV)

## CO[C@]1(NCc2nc(CCO)cnc2C#CBr)CC[C@@H](SC)NC1

| conformer | shape | relative energy (eV) |
| --- | --- | --- |
| 1 | C1-O2-C3-N4 64°; O2-C3-N4-C5 44°; C3-N4-C5-C6 173°; N4-C5-C6-N7 92°; N7-C8-C9-C10 74°; O2 on C3 equatorial; N4 on C3 axial; S21 on C20 equatorial | 0.000 |
| 2 | C1-O2-C3-N4 61°; O2-C3-N4-C5 54°; C3-N4-C5-C6 98°; N4-C5-C6-N7 -113°; N7-C8-C9-C10 70°; O2 on C3 equatorial; N4 on C3 axial; S21 on C20 equatorial | 0.026 |
| 3 | C1-O2-C3-N4 59°; O2-C3-N4-C5 53°; C3-N4-C5-C6 -159°; N4-C5-C6-N7 12°; N7-C8-C9-C10 7°; hydrogen bond O11-H···N7 2.17 Å | 0.079 |
| 4 | C1-O2-C3-N4 -164°; O2-C3-N4-C5 53°; C3-N4-C5-C6 -74°; N4-C5-C6-N7 -65°; N7-C8-C9-C10 -79°; O2 on C3 equatorial; N4 on C3 axial; S21 on C20 equatorial | 0.108 |
| 5 | C1-O2-C3-N4 -61°; O2-C3-N4-C5 -54°; C3-N4-C5-C6 -172°; N4-C5-C6-N7 -93°; N7-C8-C9-C10 -171° | 0.200 |

## CO[C@]1(NN)C[C@H](C(=O)Nc2ccccc2C)N[C@H]2CC[C@@H]21

| conformer | shape | relative energy (eV) |
| --- | --- | --- |
| 1 | C1-O2-C3-N4 60°; O2-C3-N4-N5 51°; C3-N4-N5-H27 91°; C6-C7-C8-O9 17°; C7-C8-N10-C11 -178° | 0.000 |
| 2 | C1-O2-C3-N4 60°; O2-C3-N4-N5 73°; C3-N4-N5-H27 -82°; C6-C7-C8-O9 71°; C7-C8-N10-C11 177°; hydrogen bond N10-H···N18 2.05 Å | 0.007 |
| 3 | C1-O2-C3-N4 -46°; O2-C3-N4-N5 -66°; C3-N4-N5-H27 79°; C6-C7-C8-O9 69°; C7-C8-N10-C11 178°; hydrogen bond N10-H···N18 2.05 Å | 0.071 |
| 4 | C1-O2-C3-N4 -51°; O2-C3-N4-N5 -55°; C3-N4-N5-H27 78°; C6-C7-C8-O9 -98°; C7-C8-N10-C11 -173°; hydrogen bond N18-H···O9 2.15 Å | 0.106 |
| 5 | C1-O2-C3-N4 -51°; O2-C3-N4-N5 -55°; C3-N4-N5-H27 -162°; C6-C7-C8-O9 -98°; C7-C8-N10-C11 -169°; hydrogen bond N18-H···O9 2.16 Å | 0.162 |